# Bond dissociation enthalpy by substituent (computed, isolated molecules, 298.15 K, ±0.6 kcal/mol)

{"substituent": "acetoxy", "molecule": "CC(=O)Oc1cccc(C2CC2)c1", "product": "CC(=O)Oc1cc[c]c(C2CC2)c1 + [H]", "bond_dissociation_enthalpy_kcal_per_mol": 113.0}
{"substituent": "hydroxymethyl", "molecule": "OCc1cccc(C2CC2)c1", "product": "OCc1cc[c]c(C2CC2)c1 + [H]", "bond_dissociation_enthalpy_kcal_per_mol": 112.4}
{"substituent": "phenyl", "molecule": "c1ccc(-c2cccc(C3CC3)c2)cc1", "product": "[c]1ccc(-c2ccccc2)cc1C1CC1 + [H]", "bond_dissociation_enthalpy_kcal_per_mol": 112.4}
{"substituent": "methyl", "molecule": "Cc1cccc(C2CC2)c1", "product": "Cc1cc[c]c(C2CC2)c1 + [H]", "bond_dissociation_enthalpy_kcal_per_mol": 112.3}
{"substituent": "bromo", "molecule": "Brc1cccc(C2CC2)c1", "product": "Brc1cc[c]c(C2CC2)c1 + [H]", "bond_dissociation_enthalpy_kcal_per_mol": 112.8}
{"substituent": "hydroxy", "molecule": "Oc1cccc(C2CC2)c1", "product": "Oc1cc[c]c(C2CC2)c1 + [H]", "bond_dissociation_enthalpy_kcal_per_mol": 113.2}
{"substituent": "amino", "molecule": "Nc1cccc(C2CC2)c1", "product": "Nc1cc[c]c(C2CC2)c1 + [H]", "bond_dissociation_enthalpy_kcal_per_mol": 113.1}
{"substituent": "methoxycarbonyl", "molecule": "COC(=O)c1cccc(C2CC2)c1", "product": "COC(=O)c1cc[c]c(C2CC2)c1 + [H]", "bond_dissociation_enthalpy_kcal_per_mol": 112.4}
{"substituent": "tert-butyl", "molecule": "CC(C)(C)c1cccc(C2CC2)c1", "product": "CC(C)(C)c1cc[c]c(C2CC2)c1 + [H]", "bond_dissociation_enthalpy_kcal_per_mol": 112.3}
{"substituent": "nitro", "molecule": "O=[N+]([O-])c1cccc(C2CC2)c1", "product": "O=[N+]([O-])c1cc[c]c(C2CC2)c1 + [H]", "bond_dissociation_enthalpy_kcal_per_mol": 112.9}
{"substituent": "benzyl", "molecule": "c1ccc(Cc2cccc(C3CC3)c2)cc1", "product": "[c]1ccc(Cc2ccccc2)cc1C1CC1 + [H]", "bond_dissociation_enthalpy_kcal_per_mol": 112.7}
{"substituent": "ethyl", "molecule": "CCc1cccc(C2CC2)c1", "product": "CCc1cc[c]c(C2CC2)c1 + [H]", "bond_dissociation_enthalpy_kcal_per_mol": 112.3}
{"substituent": "acetamido", "molecule": "CC(=O)Nc1cccc(C2CC2)c1", "product": "CC(=O)Nc1cc[c]c(C2CC2)c1 + [H]", "bond_dissociation_enthalpy_kcal_per_mol": 113.2}
{"substituent": "formyl", "molecule": "O=Cc1cccc(C2CC2)c1", "product": "O=Cc1cc[c]c(C2CC2)c1 + [H]", "bond_dissociation_enthalpy_kcal_per_mol": 112.2}
{"substituent": "H", "molecule": "c1ccc(C2CC2)cc1 (cyclopropylbenzene)", "product": "[c]1ccccc1C1CC1 + [H]", "bond_dissociation_enthalpy_kcal_per_mol": 112.0}
{"substituent": "trifluoromethyl", "molecule": "FC(F)(F)c1cccc(C2CC2)c1", "product": "FC(F)(F)c1cc[c]c(C2CC2)c1 + [H]", "bond_dissociation_enthalpy_kcal_per_mol": 112.5}
{"substituent": "aminomethyl", "molecule": "NCc1cccc(C2CC2)c1", "product": "NCc1cc[c]c(C2CC2)c1 + [H]", "bond_dissociation_enthalpy_kcal_per_mol": 112.4}
{"substituent": "chloro", "molecule": "Clc1cccc(C2CC2)c1", "product": "Clc1cc[c]c(C2CC2)c1 + [H]", "bond_dissociation_enthalpy_kcal_per_mol": 112.8}
{"substituent": "methoxy", "molecule": "COc1cccc(C2CC2)c1", "product": "COc1cc[c]c(C2CC2)c1 + [H]", "bond_dissociation_enthalpy_kcal_per_mol": 113.0}
{"substituent": "vinyl", "molecule": "C=Cc1cccc(C2CC2)c1", "product": "C=Cc1cc[c]c(C2CC2)c1 + [H]", "bond_dissociation_enthalpy_kcal_per_mol": 112.4}
{"substituent": "ethynyl", "molecule": "C#Cc1cccc(C2CC2)c1", "product": "C#Cc1cc[c]c(C2CC2)c1 + [H]", "bond_dissociation_enthalpy_kcal_per_mol": 112.4}
{"substituent": "acetyl", "molecule": "CC(=O)c1cccc(C2CC2)c1", "product": "CC(=O)c1cc[c]c(C2CC2)c1 + [H]", "bond_dissociation_enthalpy_kcal_per_mol": 112.4}
{"substituent": "carbamoyl", "molecule": "NC(=O)c1cccc(C2CC2)c1", "product": "NC(=O)c1cc[c]c(C2CC2)c1 + [H]", "bond_dissociation_enthalpy_kcal_per_mol": 112.5}
{"substituent": "isopropyl", "molecule": "CC(C)c1cccc(C2CC2)c1", "product": "CC(C)c1cc[c]c(C2CC2)c1 + [H]", "bond_dissociation_enthalpy_kcal_per_mol": 112.3}
{"substituent": "dimethylamino", "molecule": "CN(C)c1cccc(C2CC2)c1", "product": "CN(C)c1cc[c]c(C2CC2)c1 + [H]", "bond_dissociation_enthalpy_kcal_per_mol": 113.1}
{"substituent": "fluoro", "molecule": "Fc1cccc(C2CC2)c1", "product": "Fc1cc[c]c(C2CC2)c1 + [H]", "bond_dissociation_enthalpy_kcal_per_mol": 113.2}
{"substituent": "cyano", "molecule": "N#Cc1cccc(C2CC2)c1", "product": "N#Cc1cc[c]c(C2CC2)c1 + [H]", "bond_dissociation_enthalpy_kcal_per_mol": 112.5}
{"substituent": "methylthio", "molecule": "CSc1cccc(C2CC2)c1", "product": "CSc1cc[c]c(C2CC2)c1 + [H]", "bond_dissociation_enthalpy_kcal_per_mol": 112.4}
{"substituent": "methylsulfonyl", "molecule": "CS(=O)(=O)c1cccc(C2CC2)c1", "product": "CS(=O)(=O)c1cc[c]c(C2CC2)c1 + [H]", "bond_dissociation_enthalpy_kcal_per_mol": 112.6}
{"substituent": "cyclopropyl", "molecule": "c1cc(C2CC2)cc(C2CC2)c1", "product": "[c]1ccc(C2CC2)cc1C1CC1 + [H]", "bond_dissociation_enthalpy_kcal_per_mol": 112.5}
{"substituent": "carboxy", "molecule": "O=C(O)c1cccc(C2CC2)c1", "product": "O=C(O)c1cc[c]c(C2CC2)c1 + [H]", "bond_dissociation_enthalpy_kcal_per_mol": 112.4}
{"substituent": "mercapto", "molecule": "Sc1cccc(C2CC2)c1", "product": "Sc1cc[c]c(C2CC2)c1 + [H]", "bond_dissociation_enthalpy_kcal_per_mol": 112.8}

{"substituent": "methoxy", "molecule": "COc1cccc(C(=O)NCC#N)c1", "product": "COc1cccc(C(=O)N[CH]C#N)c1 + [H]", "bond_dissociation_enthalpy_kcal_per_mol": 84.8}
{"substituent": "tert-butyl", "molecule": "CC(C)(C)c1cccc(C(=O)NCC#N)c1", "product": "CC(C)(C)c1cccc(C(=O)N[CH]C#N)c1 + [H]", "bond_dissociation_enthalpy_kcal_per_mol": 84.0}
{"substituent": "hydroxymethyl", "molecule": "N#CCNC(=O)c1cccc(CO)c1", "product": "N#C[CH]NC(=O)c1cccc(CO)c1 + [H]", "bond_dissociation_enthalpy_kcal_per_mol": 84.3}
{"substituent": "mercapto", "molecule": "N#CCNC(=O)c1cccc(S)c1", "product": "N#C[CH]NC(=O)c1cccc(S)c1 + [H]", "bond_dissociation_enthalpy_kcal_per_mol": 84.2}
{"substituent": "isopropyl", "molecule": "CC(C)c1cccc(C(=O)NCC#N)c1", "product": "CC(C)c1cccc(C(=O)N[CH]C#N)c1 + [H]", "bond_dissociation_enthalpy_kcal_per_mol": 84.1}
{"substituent": "ethynyl", "molecule": "C#Cc1cccc(C(=O)NCC#N)c1", "product": "C#Cc1cccc(C(=O)N[CH]C#N)c1 + [H]", "bond_dissociation_enthalpy_kcal_per_mol": 84.4}
{"substituent": "vinyl", "molecule": "C=Cc1cccc(C(=O)NCC#N)c1", "product": "C=Cc1cccc(C(=O)N[CH]C#N)c1 + [H]", "bond_dissociation_enthalpy_kcal_per_mol": 84.2}
{"substituent": "H", "molecule": "N#CCNC(=O)c1ccccc1", "product": "N#C[CH]NC(=O)c1ccccc1 + [H]", "bond_dissociation_enthalpy_kcal_per_mol": 84.2}
{"substituent": "acetyl", "molecule": "CC(=O)c1cccc(C(=O)NCC#N)c1", "product": "CC(=O)c1cccc(C(=O)N[CH]C#N)c1 + [H]", "bond_dissociation_enthalpy_kcal_per_mol": 84.5}
{"substituent": "phenyl", "molecule": "N#CCNC(=O)c1cccc(-c2ccccc2)c1", "product": "N#C[CH]NC(=O)c1cccc(-c2ccccc2)c1 + [H]", "bond_dissociation_enthalpy_kcal_per_mol": 84.1}
{"substituent": "carbamoyl", "molecule": "N#CCNC(=O)c1cccc(C(N)=O)c1", "product": "N#C[CH]NC(=O)c1cccc(C(N)=O)c1 + [H]", "bond_dissociation_enthalpy_kcal_per_mol": 84.5}
{"substituent": "cyano", "molecule": "N#CCNC(=O)c1cccc(C#N)c1", "product": "N#C[CH]NC(=O)c1cccc(C#N)c1 + [H]", "bond_dissociation_enthalpy_kcal_per_mol": 84.9}
{"substituent": "aminomethyl", "molecule": "N#CCNC(=O)c1cccc(CN)c1", "product": "N#C[CH]NC(=O)c1cccc(CN)c1 + [H]", "bond_dissociation_enthalpy_kcal_per_mol": 84.7}
{"substituent": "fluoro", "molecule": "N#CCNC(=O)c1cccc(F)c1", "product": "N#C[CH]NC(=O)c1cccc(F)c1 + [H]", "bond_dissociation_enthalpy_kcal_per_mol": 84.5}
{"substituent": "dimethylamino", "molecule": "CN(C)c1cccc(C(=O)NCC#N)c1", "product": "CN(C)c1cccc(C(=O)N[CH]C#N)c1 + [H]", "bond_dissociation_enthalpy_kcal_per_mol": 83.9}
{"substituent": "acetamido", "molecule": "CC(=O)Nc1cccc(C(=O)NCC#N)c1", "product": "CC(=O)Nc1cccc(C(=O)N[CH]C#N)c1 + [H]", "bond_dissociation_enthalpy_kcal_per_mol": 84.3}
{"substituent": "carboxy", "molecule": "N#CCNC(=O)c1cccc(C(=O)O)c1", "product": "N#C[CH]NC(=O)c1cccc(C(=O)O)c1 + [H]", "bond_dissociation_enthalpy_kcal_per_mol": 84.6}
{"substituent": "methyl", "molecule": "Cc1cccc(C(=O)NCC#N)c1", "product": "Cc1cccc(C(=O)N[CH]C#N)c1 + [H]", "bond_dissociation_enthalpy_kcal_per_mol": 84.1}
{"substituent": "cyclopropyl", "molecule": "N#CCNC(=O)c1cccc(C2CC2)c1", "product": "N#C[CH]NC(=O)c1cccc(C2CC2)c1 + [H]", "bond_dissociation_enthalpy_kcal_per_mol": 84.0}
{"substituent": "methylthio", "molecule": "CSc1cccc(C(=O)NCC#N)c1", "product": "CSc1cccc(C(=O)N[CH]C#N)c1 + [H]", "bond_dissociation_enthalpy_kcal_per_mol": 84.2}
{"substituent": "ethyl", "molecule": "CCc1cccc(C(=O)NCC#N)c1", "product": "CCc1cccc(C(=O)N[CH]C#N)c1 + [H]", "bond_dissociation_enthalpy_kcal_per_mol": 84.1}
{"substituent": "formyl", "molecule": "N#CCNC(=O)c1cccc(C=O)c1", "product": "N#C[CH]NC(=O)c1cccc(C=O)c1 + [H]", "bond_dissociation_enthalpy_kcal_per_mol": 85.3}
{"substituent": "methylsulfonyl", "molecule": "CS(=O)(=O)c1cccc(C(=O)NCC#N)c1", "product": "CS(=O)(=O)c1cccc(C(=O)N[CH]C#N)c1 + [H]", "bond_dissociation_enthalpy_kcal_per_mol": 84.8}
{"substituent": "methoxycarbonyl", "molecule": "COC(=O)c1cccc(C(=O)NCC#N)c1", "product": "COC(=O)c1cccc(C(=O)N[CH]C#N)c1 + [H]", "bond_dissociation_enthalpy_kcal_per_mol": 84.5}
{"substituent": "hydroxy", "molecule": "N#CCNC(=O)c1cccc(O)c1", "product": "N#C[CH]NC(=O)c1cccc(O)c1 + [H]", "bond_dissociation_enthalpy_kcal_per_mol": 84.2}
{"substituent": "bromo", "molecule": "N#CCNC(=O)c1cccc(Br)c1", "product": "N#C[CH]NC(=O)c1cccc(Br)c1 + [H]", "bond_dissociation_enthalpy_kcal_per_mol": 84.5}
{"substituent": "amino", "molecule": "N#CCNC(=O)c1cccc(N)c1", "product": "N#C[CH]NC(=O)c1cccc(N)c1 + [H]", "bond_dissociation_enthalpy_kcal_per_mol": 84.0}
{"substituent": "acetoxy", "molecule": "CC(=O)Oc1cccc(C(=O)NCC#N)c1", "product": "CC(=O)Oc1cccc(C(=O)N[CH]C#N)c1 + [H]", "bond_dissociation_enthalpy_kcal_per_mol": 84.4}
{"substituent": "trifluoromethyl", "molecule": "N#CCNC(=O)c1cccc(C(F)(F)F)c1", "product": "N#C[CH]NC(=O)c1cccc(C(F)(F)F)c1 + [H]", "bond_dissociation_enthalpy_kcal_per_mol": 84.9}
{"substituent": "nitro", "molecule": "N#CCNC(=O)c1cccc([N+](=O)[O-])c1", "product": "N#C[CH]NC(=O)c1cccc([N+](=O)[O-])c1 + [H]", "bond_dissociation_enthalpy_kcal_per_mol": 85.0}
{"substituent": "chloro", "molecule": "N#CCNC(=O)c1cccc(Cl)c1", "product": "N#C[CH]NC(=O)c1cccc(Cl)c1 + [H]", "bond_dissociation_enthalpy_kcal_per_mol": 84.5}

{"substituent": "methylsulfonyl", "molecule": "CS(=O)(=O)c1cccc(CCC(F)(F)F)c1", "product": "CS(=O)(=O)c1c[c]ccc1 + [CH2]CC(F)(F)F", "bond_dissociation_enthalpy_kcal_per_mol": 103.8}
{"substituent": "carboxy", "molecule": "O=C(O)c1cccc(CCC(F)(F)F)c1", "product": "O=C(O)c1c[c]ccc1 + [CH2]CC(F)(F)F", "bond_dissociation_enthalpy_kcal_per_mol": 103.7}
{"substituent": "hydroxymethyl", "molecule": "OCc1cccc(CCC(F)(F)F)c1", "product": "OCc1c[c]ccc1 + [CH2]CC(F)(F)F", "bond_dissociation_enthalpy_kcal_per_mol": 102.8}
{"substituent": "methoxy", "molecule": "COc1cccc(CCC(F)(F)F)c1", "product": "COc1c[c]ccc1 + [CH2]CC(F)(F)F", "bond_dissociation_enthalpy_kcal_per_mol": 103.4}
{"substituent": "acetyl", "molecule": "CC(=O)c1cccc(CCC(F)(F)F)c1", "product": "CC(=O)c1c[c]ccc1 + [CH2]CC(F)(F)F", "bond_dissociation_enthalpy_kcal_per_mol": 103.5}
{"substituent": "ethynyl", "molecule": "C#Cc1cccc(CCC(F)(F)F)c1", "product": "C#Cc1c[c]ccc1 + [CH2]CC(F)(F)F", "bond_dissociation_enthalpy_kcal_per_mol": 103.7}
{"substituent": "dimethylamino", "molecule": "CN(C)c1cccc(CCC(F)(F)F)c1", "product": "CN(C)c1c[c]ccc1 + [CH2]CC(F)(F)F", "bond_dissociation_enthalpy_kcal_per_mol": 103.4}
{"substituent": "amino", "molecule": "Nc1cccc(CCC(F)(F)F)c1", "product": "Nc1c[c]ccc1 + [CH2]CC(F)(F)F", "bond_dissociation_enthalpy_kcal_per_mol": 103.6}
{"substituent": "methyl", "molecule": "Cc1cccc(CCC(F)(F)F)c1", "product": "Cc1c[c]ccc1 + [CH2]CC(F)(F)F", "bond_dissociation_enthalpy_kcal_per_mol": 103.4}
{"substituent": "trifluoromethyl", "molecule": "FC(F)(F)CCc1cccc(C(F)(F)F)c1", "product": "[CH2]CC(F)(F)F + FC(F)(F)c1c[c]ccc1", "bond_dissociation_enthalpy_kcal_per_mol": 103.8}
{"substituent": "cyano", "molecule": "N#Cc1cccc(CCC(F)(F)F)c1", "product": "N#Cc1c[c]ccc1 + [CH2]CC(F)(F)F", "bond_dissociation_enthalpy_kcal_per_mol": 103.8}
{"substituent": "chloro", "molecule": "FC(F)(F)CCc1cccc(Cl)c1", "product": "[CH2]CC(F)(F)F + Clc1c[c]ccc1", "bond_dissociation_enthalpy_kcal_per_mol": 103.5}
{"substituent": "hydroxy", "molecule": "Oc1cccc(CCC(F)(F)F)c1", "product": "Oc1c[c]ccc1 + [CH2]CC(F)(F)F", "bond_dissociation_enthalpy_kcal_per_mol": 103.6}
{"substituent": "H", "molecule": "FC(F)(F)CCc1ccccc1", "product": "[CH2]CC(F)(F)F + [c]1ccccc1", "bond_dissociation_enthalpy_kcal_per_mol": 103.5}
{"substituent": "methoxycarbonyl", "molecule": "COC(=O)c1cccc(CCC(F)(F)F)c1", "product": "COC(=O)c1c[c]ccc1 + [CH2]CC(F)(F)F", "bond_dissociation_enthalpy_kcal_per_mol": 103.7}
{"substituent": "phenyl", "molecule": "FC(F)(F)CCc1cccc(-c2ccccc2)c1", "product": "[CH2]CC(F)(F)F + [c]1cccc(-c2ccccc2)c1", "bond_dissociation_enthalpy_kcal_per_mol": 103.6}
{"substituent": "fluoro", "molecule": "Fc1cccc(CCC(F)(F)F)c1", "product": "Fc1c[c]ccc1 + [CH2]CC(F)(F)F", "bond_dissociation_enthalpy_kcal_per_mol": 103.6}
{"substituent": "methylthio", "molecule": "CSc1cccc(CCC(F)(F)F)c1", "product": "CSc1c[c]ccc1 + [CH2]CC(F)(F)F", "bond_dissociation_enthalpy_kcal_per_mol": 103.4}
{"substituent": "vinyl", "molecule": "C=Cc1cccc(CCC(F)(F)F)c1", "product": "C=Cc1c[c]ccc1 + [CH2]CC(F)(F)F", "bond_dissociation_enthalpy_kcal_per_mol": 103.5}
{"substituent": "acetoxy", "molecule": "CC(=O)Oc1cccc(CCC(F)(F)F)c1", "product": "CC(=O)Oc1c[c]ccc1 + [CH2]CC(F)(F)F", "bond_dissociation_enthalpy_kcal_per_mol": 104.1}
{"substituent": "tert-butyl", "molecule": "CC(C)(C)c1cccc(CCC(F)(F)F)c1", "product": "CC(C)(C)c1c[c]ccc1 + [CH2]CC(F)(F)F", "bond_dissociation_enthalpy_kcal_per_mol": 103.4}
{"substituent": "carbamoyl", "molecule": "NC(=O)c1cccc(CCC(F)(F)F)c1", "product": "NC(=O)c1c[c]ccc1 + [CH2]CC(F)(F)F", "bond_dissociation_enthalpy_kcal_per_mol": 103.7}
{"substituent": "nitro", "molecule": "O=[N+]([O-])c1cccc(CCC(F)(F)F)c1", "product": "O=[N+]([O-])c1c[c]ccc1 + [CH2]CC(F)(F)F", "bond_dissociation_enthalpy_kcal_per_mol": 103.9}
{"substituent": "aminomethyl", "molecule": "NCc1cccc(CCC(F)(F)F)c1", "product": "NCc1c[c]ccc1 + [CH2]CC(F)(F)F", "bond_dissociation_enthalpy_kcal_per_mol": 103.5}
{"substituent": "bromo", "molecule": "FC(F)(F)CCc1cccc(Br)c1", "product": "[CH2]CC(F)(F)F + Brc1c[c]ccc1", "bond_dissociation_enthalpy_kcal_per_mol": 103.5}
{"substituent": "isopropyl", "molecule": "CC(C)c1cccc(CCC(F)(F)F)c1", "product": "CC(C)c1c[c]ccc1 + [CH2]CC(F)(F)F", "bond_dissociation_enthalpy_kcal_per_mol": 103.4}
{"substituent": "mercapto", "molecule": "FC(F)(F)CCc1cccc(S)c1", "product": "[CH2]CC(F)(F)F + Sc1c[c]ccc1", "bond_dissociation_enthalpy_kcal_per_mol": 103.5}
{"substituent": "cyclopropyl", "molecule": "FC(F)(F)CCc1cccc(C2CC2)c1", "product": "[CH2]CC(F)(F)F + [c]1cccc(C2CC2)c1", "bond_dissociation_enthalpy_kcal_per_mol": 103.5}
{"substituent": "formyl", "molecule": "O=Cc1cccc(CCC(F)(F)F)c1", "product": "O=Cc1c[c]ccc1 + [CH2]CC(F)(F)F", "bond_dissociation_enthalpy_kcal_per_mol": 103.5}
{"substituent": "ethyl", "molecule": "CCc1cccc(CCC(F)(F)F)c1", "product": "CCc1c[c]ccc1 + [CH2]CC(F)(F)F", "bond_dissociation_enthalpy_kcal_per_mol": 103.5}
{"substituent": "acetamido", "molecule": "CC(=O)Nc1cccc(CCC(F)(F)F)c1", "product": "CC(=O)Nc1c[c]ccc1 + [CH2]CC(F)(F)F", "bond_dissociation_enthalpy_kcal_per_mol": 103.8}